## Enthalpies of homolysis (calculated, gas phase, 298.15 K, ±0.6 kcal/mol)

### COCCC(=O)OC(=O)CSC

{"bond": "C-S", "radicals_formed": "[CH2]C(=O)OC(=O)CCOC + C[S]", "enthalpy_of_homolysis_kcal_per_mol": 68.6}
{"bond": "C-S", "radicals_formed": "COCCC(=O)OC(=O)C[S] + methyl radical ([CH3])", "enthalpy_of_homolysis_kcal_per_mol": 75.6}
{"bond": "C-C", "radicals_formed": "COCCC(=O)O[C]=O + [CH2]SC", "enthalpy_of_homolysis_kcal_per_mol": 82.9}
{"bond": "C-C", "radicals_formed": "[CH2]OC + [CH2]C(=O)OC(=O)CSC", "enthalpy_of_homolysis_kcal_per_mol": 83.7}
{"bond": "C-O", "radicals_formed": "methyl radical ([CH3]) + CSCC(=O)OC(=O)CC[O]", "enthalpy_of_homolysis_kcal_per_mol": 84.7}
{"bond": "C-O", "radicals_formed": "methoxy radical (C[O]) + [CH2]CC(=O)OC(=O)CSC", "enthalpy_of_homolysis_kcal_per_mol": 86.2}
{"bond": "C-H", "radicals_formed": "COCCC(=O)OC(=O)[CH]SC + hydrogen atom ([H])", "enthalpy_of_homolysis_kcal_per_mol": 86.6}
{"bond": "C-O", "radicals_formed": "COCC[C]=O + CSCC([O])=O", "enthalpy_of_homolysis_kcal_per_mol": 89.0}
{"bond": "C-O", "radicals_formed": "COCCC([O])=O + CSC[C]=O", "enthalpy_of_homolysis_kcal_per_mol": 90.8}
{"bond": "C-C", "radicals_formed": "[CH2]COC + CSCC(=O)O[C]=O", "enthalpy_of_homolysis_kcal_per_mol": 92.6}
{"bond": "C-H", "radicals_formed": "[CH2]SCC(=O)OC(=O)CCOC + hydrogen atom ([H])", "enthalpy_of_homolysis_kcal_per_mol": 95.4}
{"bond": "C-H", "radicals_formed": "COC[CH]C(=O)OC(=O)CSC + hydrogen atom ([H])", "enthalpy_of_homolysis_kcal_per_mol": 95.5}
{"bond": "C-H", "radicals_formed": "CO[CH]CC(=O)OC(=O)CSC + hydrogen atom ([H])", "enthalpy_of_homolysis_kcal_per_mol": 95.8}
{"bond": "C-H", "radicals_formed": "[CH2]OCCC(=O)OC(=O)CSC + hydrogen atom ([H])", "enthalpy_of_homolysis_kcal_per_mol": 97.1}

### COCCC(=O)OC(=O)Cc1ccccc1

{"bond": "C-C", "radicals_formed": "COCCC(=O)O[C]=O + benzyl radical ([CH2]c1ccccc1)", "enthalpy_of_homolysis_kcal_per_mol": 77.4}
{"bond": "C-C", "radicals_formed": "[CH2]OC + [CH2]C(=O)OC(=O)Cc1ccccc1", "enthalpy_of_homolysis_kcal_per_mol": 82.2}
{"bond": "C-O", "radicals_formed": "methyl radical ([CH3]) + [O]CCC(=O)OC(=O)Cc1ccccc1", "enthalpy_of_homolysis_kcal_per_mol": 83.1}
{"bond": "C-H", "radicals_formed": "COCCC(=O)OC(=O)[CH]c1ccccc1 + hydrogen atom ([H])", "enthalpy_of_homolysis_kcal_per_mol": 83.4}
{"bond": "C-O", "radicals_formed": "methoxy radical (C[O]) + [CH2]CC(=O)OC(=O)Cc1ccccc1", "enthalpy_of_homolysis_kcal_per_mol": 84.4}
{"bond": "C-O", "radicals_formed": "COCCC([O])=O + O=[C]Cc1ccccc1", "enthalpy_of_homolysis_kcal_per_mol": 90.0}
{"bond": "C-O", "radicals_formed": "COCC[C]=O + [O]C(=O)Cc1ccccc1", "enthalpy_of_homolysis_kcal_per_mol": 90.3}
{"bond": "C-C", "radicals_formed": "[CH2]COC + O=[C]OC(=O)Cc1ccccc1", "enthalpy_of_homolysis_kcal_per_mol": 90.9}
{"bond": "C-H", "radicals_formed": "CO[CH]CC(=O)OC(=O)Cc1ccccc1 + hydrogen atom ([H])", "enthalpy_of_homolysis_kcal_per_mol": 94.4}
{"bond": "C-H", "radicals_formed": "COC[CH]C(=O)OC(=O)Cc1ccccc1 + hydrogen atom ([H])", "enthalpy_of_homolysis_kcal_per_mol": 95.1}
{"bond": "C-H", "radicals_formed": "[CH2]OCCC(=O)OC(=O)Cc1ccccc1 + hydrogen atom ([H])", "enthalpy_of_homolysis_kcal_per_mol": 97.0}
{"bond": "C-C", "radicals_formed": "[CH2]C(=O)OC(=O)CCOC + phenyl radical ([c]1ccccc1)", "enthalpy_of_homolysis_kcal_per_mol": 97.3}
{"bond": "C-H", "radicals_formed": "COCCC(=O)OC(=O)Cc1[c]cccc1 + hydrogen atom ([H])", "enthalpy_of_homolysis_kcal_per_mol": 112.2}
{"bond": "C-H", "radicals_formed": "COCCC(=O)OC(=O)Cc1c[c]ccc1 + hydrogen atom ([H])", "enthalpy_of_homolysis_kcal_per_mol": 112.9}
{"bond": "C-H", "radicals_formed": "COCCC(=O)OC(=O)Cc1cc[c]cc1 + hydrogen atom ([H])", "enthalpy_of_homolysis_kcal_per_mol": 112.9}

### COc1ccc(CC(=O)OC(=O)CS)cc1

{"bond": "C-O", "radicals_formed": "methyl radical ([CH3]) + [O]c1ccc(CC(=O)OC(=O)CS)cc1", "enthalpy_of_homolysis_kcal_per_mol": 65.7}
{"bond": "C-S", "radicals_formed": "[CH2]C(=O)OC(=O)Cc1ccc(OC)cc1 + sulfanyl radical ([SH])", "enthalpy_of_homolysis_kcal_per_mol": 70.0}
{"bond": "C-C", "radicals_formed": "[CH2]c1ccc(OC)cc1 + O=[C]OC(=O)CS", "enthalpy_of_homolysis_kcal_per_mol": 79.8}
{"bond": "C-C", "radicals_formed": "COc1ccc(CC(=O)O[C]=O)cc1 + [CH2]S", "enthalpy_of_homolysis_kcal_per_mol": 83.7}
{"bond": "C-H", "radicals_formed": "COc1ccc([CH]C(=O)OC(=O)CS)cc1 + hydrogen atom ([H])", "enthalpy_of_homolysis_kcal_per_mol": 83.9}
{"bond": "C-H", "radicals_formed": "COc1ccc(CC(=O)OC(=O)[CH]S)cc1 + hydrogen atom ([H])", "enthalpy_of_homolysis_kcal_per_mol": 85.4}
{"bond": "S-H", "radicals_formed": "COc1ccc(CC(=O)OC(=O)C[S])cc1 + hydrogen atom ([H])", "enthalpy_of_homolysis_kcal_per_mol": 88.1}
{"bond": "C-O", "radicals_formed": "COc1ccc(CC([O])=O)cc1 + O=[C]CS", "enthalpy_of_homolysis_kcal_per_mol": 90.6}
{"bond": "C-O", "radicals_formed": "COc1ccc(C[C]=O)cc1 + [O]C(=O)CS", "enthalpy_of_homolysis_kcal_per_mol": 91.9}
{"bond": "C-H", "radicals_formed": "[CH2]Oc1ccc(CC(=O)OC(=O)CS)cc1 + hydrogen atom ([H])", "enthalpy_of_homolysis_kcal_per_mol": 98.0}
{"bond": "C-C", "radicals_formed": "COc1cc[c]cc1 + [CH2]C(=O)OC(=O)CS", "enthalpy_of_homolysis_kcal_per_mol": 101.4}
{"bond": "C-O", "radicals_formed": "methoxy radical (C[O]) + O=C(CS)OC(=O)Cc1cc[c]cc1", "enthalpy_of_homolysis_kcal_per_mol": 102.8}
{"bond": "C-H", "radicals_formed": "COc1[c]cc(CC(=O)OC(=O)CS)cc1 + hydrogen atom ([H])", "enthalpy_of_homolysis_kcal_per_mol": 112.8}
{"bond": "C-H", "radicals_formed": "COc1c[c]c(CC(=O)OC(=O)CS)cc1 + hydrogen atom ([H])", "enthalpy_of_homolysis_kcal_per_mol": 113.3}

### CP(C)CC(=O)OC(=O)CC1CCC1

{"bond": "C-P", "radicals_formed": "C[P]C + [CH2]C(=O)OC(=O)CC1CCC1", "enthalpy_of_homolysis_kcal_per_mol": 70.9}
{"bond": "C-P", "radicals_formed": "methyl radical ([CH3]) + C[P]CC(=O)OC(=O)CC1CCC1", "enthalpy_of_homolysis_kcal_per_mol": 76.1}
{"bond": "C-C", "radicals_formed": "[CH2]P(C)C + O=[C]OC(=O)CC1CCC1", "enthalpy_of_homolysis_kcal_per_mol": 86.3}
{"bond": "C-C", "radicals_formed": "[CH2]C(=O)OC(=O)CP(C)C + [CH]1CCC1", "enthalpy_of_homolysis_kcal_per_mol": 86.6}
{"bond": "C-C", "radicals_formed": "CP(C)CC(=O)O[C]=O + [CH2]C1CCC1", "enthalpy_of_homolysis_kcal_per_mol": 89.7}
{"bond": "C-O", "radicals_formed": "CP(C)CC([O])=O + O=[C]CC1CCC1", "enthalpy_of_homolysis_kcal_per_mol": 89.7}
{"bond": "C-H", "radicals_formed": "CP(C)[CH]C(=O)OC(=O)CC1CCC1 + hydrogen atom ([H])", "enthalpy_of_homolysis_kcal_per_mol": 90.0}
{"bond": "C-O", "radicals_formed": "CP(C)C[C]=O + [O]C(=O)CC1CCC1", "enthalpy_of_homolysis_kcal_per_mol": 90.2}
{"bond": "C-H", "radicals_formed": "CP(C)CC(=O)OC(=O)[CH]C1CCC1 + hydrogen atom ([H])", "enthalpy_of_homolysis_kcal_per_mol": 93.0}
{"bond": "C-H", "radicals_formed": "[CH2]P(C)CC(=O)OC(=O)CC1CCC1 + hydrogen atom ([H])", "enthalpy_of_homolysis_kcal_per_mol": 98.3}
{"bond": "C-H", "radicals_formed": "CP(C)CC(=O)OC(=O)C[C]1CCC1 + hydrogen atom ([H])", "enthalpy_of_homolysis_kcal_per_mol": 99.2}
{"bond": "C-H", "radicals_formed": "CP(C)CC(=O)OC(=O)CC1C[CH]C1 + hydrogen atom ([H])", "enthalpy_of_homolysis_kcal_per_mol": 100.2}
{"bond": "C-H", "radicals_formed": "CP(C)CC(=O)OC(=O)CC1[CH]CC1 + hydrogen atom ([H])", "enthalpy_of_homolysis_kcal_per_mol": 100.5}